Deprotonation enthalpies (computed, gas phase, 298.15 K, ±2 kJ/mol)

C=CC(OC(=O)Cc1ccc(Cl)cc1)C(N)=O

ion formed: atom | deprotonation enthalpy (kJ/mol)
C=CC(OC(=O)[CH-]c1ccc(Cl)cc1)C(N)=O: C | 1414
C=CC(OC(=O)Cc1ccc(Cl)cc1)C([NH-])=O: N | 1452
C=C[C-](OC(=O)Cc1ccc(Cl)cc1)C(N)=O: C | 1477

N#Cc1ccccc1S

N#Cc1ccccc1[S-]: S | 1379